# Heats of reaction (computed, gas phase, 298.15 K, from a machine-learned potential, ±2 kJ/mol)

reaction	type	ΔH (kJ/mol)	Gibbs energy of reaction (kJ/mol)
ON=CC1CCNCN1 + chlorine, ClCl -> ON=CC1CCNC(Cl)N1 + hydrogen chloride, Cl	chlorination of a saturated carbon	-141.3	-138.0
ON=CC1CCNO1 + methane, C -> C=NO + CC1CCNO1	exchange of groups with methane	20.6	13.4
ON=CC1CCOC1 + methane, C -> C=NO + CC1CCOC1	exchange of groups with methane	27.0	18.8